Electron affinities of radicals (computed, isolated molecules, 298.15 K, ±3 kJ/mol)

radical,anion,electron affinity (kJ/mol)
COC(=O)[C](C)Oc1nsnc1OC,COC(=O)[C-](C)Oc1nsnc1OC,164
COC(=O)[C](CC=O)c1ccc(C=O)nc1C#N,COC(=O)[C-](CC=O)c1ccc(C=O)nc1C#N,315
COC(=O)C([CH]C=O)c1ccc(C=O)nc1C#N,COC(=O)C([CH-]C=O)c1ccc(C=O)nc1C#N,272
COC(=O)[C](Cc1ncc([Si](C)(C)C)[nH]1)P(C)c1ccns1,COC(=O)[C-](Cc1ncc([Si](C)(C)C)[nH]1)P(C)c1ccns1,268
COC(=O)C(CC1=NC=C([Si](C)(C)C)[N]1)P(C)c1ccns1,COC(=O)C(Cc1ncc([Si](C)(C)C)[n-]1)P(C)c1ccns1,298
COC(=O)C(Cl)(NO)[Si](C)([CH]C(C)=O)c1ccc(F)[nH]1,COC(=O)C(Cl)(NO)[Si](C)([CH-]C(C)=O)c1ccc(F)[nH]1,308
[CH2]C(=O)C[Si](C)(c1ccc(F)[nH]1)C(Cl)(NO)C(=O)OC,[CH2-]C(=O)C[Si](C)(c1ccc(F)[nH]1)C(Cl)(NO)C(=O)OC,282
COC(=O)C(Cl)(NO)[Si](C)(CC(C)=O)C1=CC=C(F)[N]1,COC(=O)C(Cl)(NO)[Si](C)(CC(C)=O)c1ccc(F)[n-]1,295
COC(=O)[C](Cl)c1cc(NN)[nH]n1,COC(=O)[C-](Cl)c1cc(NN)[nH]n1,181
COC(=O)C(Cl)c1cc([N]N)[nH]n1,COC(=O)C(Cl)c1cc([N-]N)[nH]n1,149
COC(=O)C(Cl)c1cc(N[NH])[nH]n1,COC(=O)C(Cl)c1cc(N[NH-])[nH]n1,113
COC(=O)C(Cl)C1=N[N]C(NN)=C1,COC(=O)C(Cl)c1cc(NN)[n-]n1,269
COC(=O)C(F)(F)C#Cc1cnc([NH])nn1,COC(=O)C(F)(F)C#Cc1cnc([NH-])nn1,333
COC(=O)C(N)c1nnc(OC)c([CH]C(=O)O)c1S,COC(=O)C(N)c1nnc(OC)c([CH-]C(=O)O)c1S,292
COC(=O)C(N)c1nnc(OC)c(CC(=O)O)c1[S],COC(=O)C(N)c1nnc(OC)c(CC(=O)O)c1[S-],361
COC(=O)[C](O)Cc1ccc(N(C)C)cc1,COC(=O)[C-](O)Cc1ccc(N(C)C)cc1,118
COC(=O)C([O])Cc1ccc(N(C)C)cc1,COC(=O)C([O-])Cc1ccc(N(C)C)cc1,237